# Enthalpies of isomers, calculated (gas phase, 298.15 K)

## C15H14N2O3 (±0.013 eV)

| isomer | enthalpy above the lowest of these (eV) |
| --- | --- |
| COC(=O)c1ccc(/N=C\c2ccccc2)nc1OC | 0.235 |
| COC(=O)c1ccc(/N=C/c2ccccc2)nc1OC | 0.000 |

## C14H16F3N (±0.012 eV)

| isomer | enthalpy above the lowest of these (eV) |
| --- | --- |
| C/N=C(/Cc1ccc(C(F)(F)F)cc1)C1CCC1 | 0.008 |
| C/N=C(\Cc1ccc(C(F)(F)F)cc1)C1CCC1 | 0.000 |

## C11H19F2NO3 (±0.012 eV)

| isomer | enthalpy above the lowest of these (eV) |
| --- | --- |
| C=C(F)[C@@H]1C[C@](F)([C@@H](N)CO)C[C@@H](CCO)O1 | 0.024 |
| C=C(F)[C@@H]1C[C@@](F)([C@H](N)CO)C[C@@H](CCO)O1 | 0.007 |
| C=C(F)[C@@H]1C[C@@](F)([C@@H](N)CO)C[C@@H](CCO)O1 | 0.075 |
| C=C(F)[C@@H]1C[C@@](F)([C@H](N)CO)C[C@H](CCO)O1 | 0.000 |

## C4H5FO3 (±0.008 eV)

| isomer | enthalpy above the lowest of these (eV) |
| --- | --- |
| O=C(/C=C/F)OCO | 0.000 |
| O=C(/C=C\F)OCO | 0.123 |

## C11H19ClFN3O3 (±0.013 eV)

| isomer | enthalpy above the lowest of these (eV) |
| --- | --- |
| CC(=O)N[C@@H]1[C@H](Cl)CN[C@@](F)(/C=N/O)[C@@H]1CCCO | 0.087 |
| CC(=O)N[C@@H]1[C@@H](Cl)CN[C@](F)(/C=N\O)[C@H]1CCCO | 0.003 |
| CC(=O)N[C@@H]1[C@@H](Cl)CN[C@@](F)(/C=N\O)[C@H]1CCCO | 0.237 |
| CC(=O)N[C@@H]1[C@H](Cl)CN[C@@](F)(/C=N\O)[C@@H]1CCCO | 0.000 |

## C9H15NO3 (±0.02 eV)

| isomer | enthalpy above the lowest of these (eV) |
| --- | --- |
| O=C(O)[C@@H]1NCC[C@@H]2OCCC[C@H]21 | 0.000 |
| O/N=C/[C@@H]1C[C@H](O)[C@H]2COCC[C@H]21 | 2.271 |
| O=C(O)[C@@H]1CN[C@@H]2COCCC[C@H]21 | 0.406 |

## C7H8O (±0.008 eV)

| isomer | enthalpy above the lowest of these (eV) |
| --- | --- |
| C/C=C/c1ccco1 | 0.000 |
| C/C=C\c1ccco1 | 0.083 |

## C11H14N2 (±0.01 eV)

| isomer | enthalpy above the lowest of these (eV) |
| --- | --- |
| c1ncc2c(n1)C[C@@H]1CCC[C@H]1C2 | 0.015 |
| c1ncc2c(n1)C[C@@H]1CCC[C@@H]1C2 | 0.000 |